Deprotonation enthalpies, calculated (gas phase, 298.15 K, from a machine-learned potential, ±0.5 kcal/mol)

CC(=O)c1cccc(CCO)c1

ion formed: atom; deprotonation enthalpy (kcal/mol)
[CH2-]C(=O)c1cccc(CCO)c1: C; 359.6
CC(=O)c1cccc(CC[O-])c1: O; 364.5

C=CCC(=O)c1cccc(Br)c1

C=C[CH-]C(=O)c1cccc(Br)c1: C; 342.5

O=C(C=CCBr)CO

O=C(C=CCBr)[CH-]O: C; 345.7
O=C(C=CCBr)C[O-]: O; 361.9

OCCCc1cccc(F)c1

[O-]CCCc1cccc(F)c1: O; 368.1